**Bonds broken and formed, computed (isolated molecules, 298.15 K, bond dissociation enthalpies in kJ/mol, machine-learned potential, ±2 kJ/mol)**

CC(C)(C)CCCCCCl + methane, C -> CCCC(C)(C)C + CCCCl: ΔH 11.7 kJ/mol
  broken: C-C in CC(C)(C)CCCCCCl 370.9, C-H in methane, C 438.0
  formed: C-C in CCCC(C)(C)C 371.0, C-H in CCCCl 426.2

CC(C)CCCCCBr + hydrogen chloride, Cl -> ClCCCCCBr + propane, CCC: ΔH 28.7 kJ/mol
  broken: C-C in CC(C)CCCCCBr 364.9, Cl-H in hydrogen chloride, Cl 431.1
  formed: C-Cl in ClCCCCCBr 355.5, C-H in propane, CCC 411.8

CC(C)CCCCCC#N + bromine, BrBr -> CC(C)CCCCBr + N#CCBr: ΔH 0.5 kJ/mol
  broken: C-C in CC(C)CCCCCC#N 349.7, Br-Br in bromine, BrBr 192.5
  formed: C-Br in CC(C)CCCCBr 299.0, C-Br in N#CCBr 242.7